Computed conformers of CSc1ccc(C=O)[nH]1 (isolated molecules, atoms numbered as in the SMILES, hydrogens last, machine-learned potential, ±0.1 kcal/mol):

| conformer | shape | ΔE (kcal/mol) |
| --- | --- | --- |
| 1 | C1-S2-C3-C4 1°; C5-C6-C7-O8 -180° | 0.00 |
| 2 | C1-S2-C3-C4 -1°; C5-C6-C7-O8 0° | 4.08 |